Bond dissociation enthalpies of CSC1CCC(CN)C1 (computed, isolated molecules, 298.15 K, ±0.5 kcal/mol)

bond	radicals formed	bond dissociation enthalpy (kcal/mol)
C-S	C[S] + NCC1C[CH]CC1	69.9
C-S	methyl radical ([CH3]) + NCC1CCC([S])C1	73.7
C-C	CSC1C[CH]CC1 + [CH2]N	79.0
C-N	[CH2]C1CCC(SC)C1 + amino radical ([NH2])	85.1
C-H	CS[C]1CCC(CN)C1 + hydrogen atom ([H])	90.1
C-H	CSC1CCC([CH]N)C1 + hydrogen atom ([H])	92.0
C-H	[CH2]SC1CCC(CN)C1 + hydrogen atom ([H])	93.1
C-H	CSC1CC[C](CN)C1 + hydrogen atom ([H])	95.3
C-H	CSC1[CH]CC(CN)C1 + hydrogen atom ([H])	96.1
C-H	CSC1[CH]C(CN)CC1 + hydrogen atom ([H])	96.5
C-H	CSC1C[CH]C(CN)C1 + hydrogen atom ([H])	96.7
N-H	CSC1CCC(C[NH])C1 + hydrogen atom ([H])	99.7